## Electron affinities of radicals, calculated (isolated molecules, 298.15 K, from a machine-learned potential, ±2 kJ/mol)

| radical | anion | electron affinity (kJ/mol) |
| --- | --- | --- |
| C=CCC(CC[O])=NO | C=CCC(CC[O-])=NO | 217.2 |
| C=CCC(CCO)=N[O] | C=CCC(CCO)=N[O-] | 212.7 |
| C=CCC(CCc1ccccc1)=N[O] | C=CCC(CCc1ccccc1)=N[O-] | 168.4 |
| C=CCC(C[O])=NO | C=CCC(C[O-])=NO | 220.4 |
| C=CCC(CO)=N[O] | C=CCC(CO)=N[O-] | 200.7 |
| C=CCCC(=N[O])C(C)=O | C=CCCC(=N[O-])C(C)=O | 228.3 |
| [CH2]C(=O)C(CCC=C)=NO | C=CCCC(=NO)C([CH2-])=O | 205.0 |
| C=CCCC(=N[O])c1ccco1 | C=CCCC(=N[O-])c1ccco1 | 188.5 |
| C=CCCC(C#CC)=N[O] | C=CCCC(C#CC)=N[O-] | 186.7 |